## Heats of reaction, computed (isolated molecules, 298.15 K, ±0.4 to 1.2 kcal/mol)

reaction: type; heat of reaction (kcal/mol); ΔG (kcal/mol); log10 K
C[Si](C)(C)C=CC=N + chlorine, ClCl = C[Si](C)(C=CC=N)CCl + hydrogen chloride, Cl: chlorination of a saturated carbon; -26.4; -25.7; 18.8
C[Si](C)(C)C=CC=N + water, O = C[Si](C)(C)C(O)CC=N: addition of water to the C=C bond; -3.4; 9.0; -6.6
C[Si](C)(C)C=CC=N + bromine, BrBr = C[Si](C)(C)C(Br)C(Br)C=N: addition of bromine to the C=C bond; -24.6; -12.7; 9.3
C[Si](C)(C)C=CC=N + water, O = C[Si](C)(C)CC(O)C=N: addition of water to the C=C bond; -10.8; 1.2; -0.9
O=C(Cc1ccccc1)c1cccc([N+](=O)[O-])c1 + nitric acid, O[N+](=O)[O-] = O=C(Cc1ccccc1)c1ccc([N+](=O)[O-])c([N+](=O)[O-])c1 + water, O: nitration of the aromatic ring with nitric acid; -18.4; -16.7; 12.3
O=C(Cc1ccccc1)c1cccc([N+](=O)[O-])c1 + methane, C = ethylbenzene, CCc1ccccc1 + O=Cc1cccc([N+](=O)[O-])c1: exchange of groups with methane; 9.2; 5.7; -4.2
O=C(Cc1ccccc1)c1cccc([N+](=O)[O-])c1 + hydrogen cyanide, C#N = N#CC(O)(Cc1ccccc1)c1cccc([N+](=O)[O-])c1: addition of hydrogen cyanide to the carbonyl group; -9.3; 2.1; -1.5
O=C(Cc1ccccc1)c1cccc([N+](=O)[O-])c1 + hydroxylamine, NO = O=[N+]([O-])c1cccc(C(Cc2ccccc2)=NO)c1 + water, O: oxime formation; -11.0; -9.2; 6.7
CN(C)CNc1ccccc1 + nitric acid, O[N+](=O)[O-] = CN(C)CNc1ccc([N+](=O)[O-])cc1 + water, O: nitration of the aromatic ring with nitric acid; -33.4; -31.9; 23.4
CN(C)CNc1ccccc1 + chlorine, ClCl = CN(C)CNc1cccc(Cl)c1 + hydrogen chloride, Cl: chlorination of the aromatic ring; -30.2; -29.6; 21.7
CN(C)CNc1ccccc1 + chlorine, ClCl = CN(CCl)CNc1ccccc1 + hydrogen chloride, Cl: chlorination of a saturated carbon; -35.5; -34.8; 25.5
CN(C)CNc1ccccc1 + chlorine, ClCl = CN(C)CNc1ccc(Cl)cc1 + hydrogen chloride, Cl: chlorination of the aromatic ring; -29.9; -29.3; 21.4
CC1CCC(Oc2ccc(Cl)cc2F)Cc2onnc21 + chlorine, ClCl = CC1CCC(Oc2ccc(Cl)c(Cl)c2F)Cc2onnc21 + hydrogen chloride, Cl: chlorination of the aromatic ring; -24.4; -23.8; 17.5
CC1CCC(Oc2ccc(Cl)cc2F)Cc2onnc21 + nitric acid, O[N+](=O)[O-] = CC1CCC(Oc2ccc(Cl)c([N+](=O)[O-])c2F)Cc2onnc21 + water, O: nitration of the aromatic ring with nitric acid; -19.0; -17.6; 12.9
CC1CCC(Oc2ccc(Cl)cc2F)Cc2onnc21 + nitric acid, O[N+](=O)[O-] = CC1CCC(Oc2cc([N+](=O)[O-])c(Cl)cc2F)Cc2onnc21 + water, O: nitration of the aromatic ring with nitric acid; -22.8; -21.2; 15.5
CC1CCC(Oc2ccc(Cl)cc2F)Cc2onnc21 + chlorine, ClCl = CC1CCC(Oc2ccc(Cl)cc2F)C(Cl)c2onnc21 + hydrogen chloride, Cl: chlorination of a saturated carbon; -26.0; -25.1; 18.4
C=CCC=COc1ccccc1 + 1,3-butadiene, C=CC=C = C=CCC1CC=CCC1Oc1ccccc1: Diels-Alder reaction with 1,3-butadiene; -40.4; -25.2; 18.5
C=CCC=COc1ccccc1 + water, O = OCCCC=COc1ccccc1: addition of water to the C=C bond; -11.2; 1.0; -0.8
C=CCC=COc1ccccc1 + hydrogen chloride, Cl = CC(Cl)CC=COc1ccccc1: addition of hydrogen chloride to the C=C bond; -18.5; -7.1; 5.2
C=CCC=COc1ccccc1 + 1,3-butadiene, C=CC=C = C1=CCC(CC=COc2ccccc2)CC1: Diels-Alder reaction with 1,3-butadiene; -40.5; -25.0; 18.3
O=C(O)C1NC1O + methane, C = CC1NC1O + formic acid, O=CO: exchange of groups with methane; 10.5; 8.2; -6.0
O=C(O)C1NC1O = O=C(O)C1NC1=O + hydrogen, [H][H]: loss of hydrogen from the alcohol; 24.2; 15.4; -11.3
O=C(O)C1NC1O + methylamine, CN = CNC(=O)C1NC1O + water, O: condensation of the acid with methylamine; -7.9; -7.6; 5.6
O=C(O)C1NC1O + methanol, CO = COC(=O)C1NC1O + water, O: esterification with methanol; -5.2; -4.1; 3.0
NCc1ccc(-c2ccccc2)nn1 + chlorine, ClCl = NCc1ccc(-c2ccc(Cl)cc2)nn1 + hydrogen chloride, Cl: chlorination of the aromatic ring; -29.5; -28.9; 21.2
NCc1ccc(-c2ccccc2)nn1 + nitric acid, O[N+](=O)[O-] = NCc1ccc(-c2cccc([N+](=O)[O-])c2)nn1 + water, O: nitration of the aromatic ring with nitric acid; -30.7; -29.2; 21.4
NCc1ccc(-c2ccccc2)nn1 + chlorine, ClCl = NCc1ccc(-c2cccc(Cl)c2)nn1 + hydrogen chloride, Cl: chlorination of the aromatic ring; -29.3; -28.7; 21.1
NCc1ccc(-c2ccccc2)nn1 + methane, C = methylamine, CN + Cc1ccc(-c2ccccc2)nn1: exchange of groups with methane; 4.3; 1.8; -1.3
N#CC1CC1O = N#CC1=CC1 + water, O: loss of water; 35.1; 23.5; -17.2
N#CC1CC1O + hydrogen, [H][H] = CC(O)CC#N: opening of the three-membered ring with hydrogen; -40.0; -32.2; 23.6
N#CC1CC1O + chlorine, ClCl = N#CC1(Cl)CC1O + hydrogen chloride, Cl: chlorination of a saturated carbon; -23.2; -22.8; 16.7
N#CC1CC1O + chlorine, ClCl = N#CC1C(O)C1Cl + hydrogen chloride, Cl: chlorination of a saturated carbon; -25.1; -24.9; 18.3